# Electron affinities of radicals, computed (gas phase, 298.15 K, from a machine-learned potential, ±0.02 eV)

| radical | anion | electron affinity (eV) |
| --- | --- | --- |
| O=[N+]([O-])C1=Nc2ccc(F)cc2[N]1 | O=[N+]([O-])c1nc2ccc(F)cc2[n-]1 | 4.224 |
| [O]c1ccc2nc([N+](=O)[O-])[nH]c2c1 | O=[N+]([O-])c1nc2ccc([O-])cc2[nH]1 | 3.052 |
| O=[N+]([O-])C1=Nc2ccc(O)cc2[N]1 | O=[N+]([O-])c1nc2ccc(O)cc2[n-]1 | 3.774 |